## Conformers, calculated (gas phase, atoms numbered as in the SMILES, hydrogens last, machine-learned potential, ±0.1 kcal/mol)

### COC(=O)[C@H]1CC[C@@H](F)[C@H](N)C1

conformer: shape, energy above the lowest (kcal/mol)
- 1: C1-O2-C3-O4 0°; O2-C3-C5-C6 -173°; C8-C10-N11-H23 54°; C3 on C5 axial; F9 on C8 equatorial; N11 on C10 equatorial, 0.00
- 2: C1-O2-C3-O4 -1°; O2-C3-C5-C6 168°; C8-C10-N11-H23 66°; C3 on C5 equatorial; F9 on C8 axial; N11 on C10 axial, 0.78
- 3: C1-O2-C3-O4 0°; O2-C3-C5-C6 -59°; C8-C10-N11-H23 68°; C3 on C5 equatorial; F9 on C8 axial; N11 on C10 axial, 1.49
- 4: C1-O2-C3-O4 0°; O2-C3-C5-C6 -56°; C8-C10-N11-H23 165°; C3 on C5 equatorial; F9 on C8 axial; N11 on C10 axial, 2.12
- 5: C1-O2-C3-O4 0°; O2-C3-C5-C6 -71°; C8-C10-N11-H23 -60°; C3 on C5 equatorial; F9 on C8 axial; N11 on C10 axial, 2.44

### COC(=O)[C@H]1CC[C@@H](F)[C@@H](N)C1

- 1: C1-O2-C3-O4 -1°; O2-C3-C5-C6 169°; C8-C10-N11-H23 61°; C3 on C5 equatorial; F9 on C8 axial; N11 on C10 equatorial, 0.00
- 2: C1-O2-C3-O4 1°; O2-C3-C5-C6 67°; C8-C10-N11-H23 61°; C3 on C5 equatorial; F9 on C8 axial; N11 on C10 equatorial, 0.02
- 3: C1-O2-C3-O4 1°; O2-C3-C5-C6 73°; C8-C10-N11-H23 59°; C3 on C5 equatorial; F9 on C8 axial; N11 on C10 equatorial, 0.31
- 4: C1-O2-C3-O4 0°; O2-C3-C5-C6 -60°; C8-C10-N11-H23 179°; C3 on C5 equatorial; F9 on C8 axial; N11 on C10 equatorial, 0.57
- 5: C1-O2-C3-O4 -1°; O2-C3-C5-C6 171°; C8-C10-N11-H23 -176°; C3 on C5 equatorial; F9 on C8 axial; N11 on C10 equatorial, 2.55

### c1ccc2c(c1)CCC[C@H]1CCCCC[C@H]21

- 1: differs in other angles, 0.00
- 2: differs in other angles, 0.60
- 3: differs in other angles, 0.81
- 4: differs in other angles, 2.34
- 5: differs in other angles, 3.47

### c1ccc2c(c1)CCC[C@H]1CCCCC[C@@H]21

- 1: differs in other angles, 0.00
- 2: differs in other angles, 0.36
- 3: differs in other angles, 1.06
- 4: differs in other angles, 1.85

### CC(C)CC(=O)C(=O)CCC(=O)O

- 1: C1-C2-C4-C5 178°; C2-C4-C5-O6 111°; C4-C5-C7-O8 -22°; C5-C7-C9-C10 -152°; C7-C9-C10-C11 63°, 0.00
- 2: C1-C2-C4-C5 70°; C2-C4-C5-O6 11°; C4-C5-C7-O8 13°; C5-C7-C9-C10 173°; C7-C9-C10-C11 -65°, 0.45
- 3: C1-C2-C4-C5 70°; C2-C4-C5-O6 10°; C4-C5-C7-O8 -13°; C5-C7-C9-C10 -154°; C7-C9-C10-C11 64°, 0.52
- 4: C1-C2-C4-C5 71°; C2-C4-C5-O6 9°; C4-C5-C7-O8 29°; C5-C7-C9-C10 41°; C7-C9-C10-C11 46°, 1.00
- 5: C1-C2-C4-C5 -167°; C2-C4-C5-O6 8°; C4-C5-C7-O8 2°; C5-C7-C9-C10 -180°; C7-C9-C10-C11 -180°, 1.75

### CP(C)[C@H](N[Si](C)(C)C)C(=O)O

- 1: C1-P2-C4-N5 86°; P2-C4-N5-Si6 143°; C4-N5-Si6-C7 -61°; P2-C4-C10-O11 -75°; C4-C10-O12-H30 7°, 0.00
- 2: C1-P2-C4-N5 -171°; P2-C4-N5-Si6 153°; C4-N5-Si6-C7 -64°; P2-C4-C10-O11 -87°; C4-C10-O12-H30 -177°, 1.69
- 3: C1-P2-C4-N5 -45°; P2-C4-N5-Si6 128°; C4-N5-Si6-C7 60°; P2-C4-C10-O11 -58°; C4-C10-O12-H30 4°, 2.59